Molecules relaxed and distorted, computed positions (Å). Atoms in the order of the SMILES, hydrogens last

NC[C@@H]1CC[C@@H](Br)C1

3.865 eV higher:
Positions:
N1 0.943 -1.030 1.712
C2 0.463 -1.830 0.497
C3 -0.310 -0.782 -0.337
C4 0.865 0.230 -0.888
C5 0.421 1.563 -0.403
C6 -1.189 1.476 -0.370
Br7 -1.996 1.718 -2.117
C8 -1.246 0.173 0.150
H9 1.784 -0.554 1.321
H10 1.195 -1.735 2.572
H11 -0.376 -2.355 0.972
H12 1.122 -2.491 0.128
H13 -0.601 -1.258 -1.155
H14 1.872 0.111 -0.679
H15 0.662 0.347 -2.032
H16 0.655 1.646 0.489
H17 0.797 2.382 -1.013
H18 -1.506 2.357 0.089
H19 -2.237 -0.154 0.037
H20 -1.094 0.225 1.090

Relaxed:
Positions:
N1 0.963 -1.054 1.708
C2 0.328 -1.740 0.580
C3 -0.240 -0.743 -0.423
C4 0.822 0.238 -0.983
C5 0.422 1.620 -0.461
C6 -1.091 1.540 -0.354
Br7 -1.893 1.705 -2.144
C8 -1.332 0.148 0.201
H9 1.845 -0.650 1.420
H10 1.180 -1.714 2.442
H11 -0.488 -2.344 0.981
H12 1.007 -2.423 0.058
H13 -0.664 -1.316 -1.248
H14 1.837 -0.033 -0.691
H15 0.792 0.235 -2.071
H16 0.804 1.766 0.553
H17 0.767 2.443 -1.083
H18 -1.549 2.340 0.215
H19 -2.340 -0.215 0.018
H20 -1.168 0.198 1.281

C[Si](C)(C)/C=N\OC(=O)C[C@@H]1CO1

Relaxed:
Positions:
C1 -1.531 1.282 -2.101
Si2 -2.263 -0.053 -1.030
C3 -3.583 -0.990 -1.957
C4 -2.935 0.624 0.565
C5 -0.919 -1.347 -0.651
N6 0.180 -1.174 -0.023
O7 0.265 0.192 0.388
C8 1.406 0.500 1.073
O9 1.526 1.630 1.455
C10 2.415 -0.594 1.292
C11 3.597 -0.075 2.055
C12 4.785 0.407 1.363
O13 4.767 -0.890 1.975
H14 -0.769 1.838 -1.557
H15 -1.076 0.865 -3.000
H16 -2.309 1.980 -2.413
H17 -4.403 -0.325 -2.231
H18 -3.999 -1.796 -1.351
H19 -3.192 -1.428 -2.876
H20 -3.772 1.295 0.362
H21 -3.298 -0.172 1.215
H22 -2.170 1.184 1.101
H23 -1.016 -2.380 -0.978
H24 2.729 -0.998 0.331
H25 1.936 -1.419 1.821
H26 3.393 0.317 3.043
H27 5.427 1.130 1.846
H28 4.803 0.398 0.280

1.532 eV higher:
Positions:
C1 -1.531 1.282 -2.101
Si2 -2.263 -0.053 -1.030
C3 -3.583 -0.990 -1.957
C4 -2.935 0.624 0.565
C5 -0.919 -1.347 -0.651
N6 0.400 -1.139 0.103
O7 0.265 0.192 0.388
C8 1.406 0.500 1.073
O9 1.526 1.630 1.455
C10 2.415 -0.594 1.292
C11 3.597 -0.075 2.055
C12 4.785 0.407 1.363
O13 4.767 -0.890 1.975
H14 -0.769 1.838 -1.557
H15 -1.076 0.865 -3.000
H16 -2.309 1.980 -2.413
H17 -4.403 -0.325 -2.231
H18 -3.999 -1.796 -1.351
H19 -3.192 -1.428 -2.876
H20 -3.772 1.295 0.362
H21 -3.298 -0.172 1.215
H22 -2.170 1.184 1.101
H23 -1.016 -2.380 -0.978
H24 2.729 -0.998 0.331
H25 1.936 -1.419 1.821
H26 3.393 0.317 3.043
H27 5.427 1.130 1.846
H28 4.803 0.398 0.280